Proton affinities, computed (gas phase, 298.15 K, machine-learned potential, ±0.019 eV):

NC(=O)CPC=O:

ion formed        atom  proton affinity (eV)
NC(=[OH+])CPC=O   O     9.317
NC(=O)C[PH2+]C=O  P     8.823

NC(=O)PCC(=O)O:

ion formed           atom  proton affinity (eV)
NC(=[OH+])PCC(=O)O   O     9.374
NC(=O)[PH2+]CC(=O)O  P     8.847

NCP:

ion formed  atom  proton affinity (eV)
[NH3+]CP    N     9.293
NC[PH3+]    P     8.939

NCPO:

ion formed  atom  proton affinity (eV)
[NH3+]CPO   N     9.402
NC[PH2+]O   P     9.196

NCPS:

ion formed  atom  proton affinity (eV)
[NH3+]CPS   N     9.389
NC[PH2+]S   P     8.997

O=C(O)CCP:

ion formed      atom  proton affinity (eV)
O=C(O)CC[PH3+]  P     9.186
OC(=[OH+])CCP   O     8.553

O=C(O)CP[N+](=O)[O-]:

ion formed                 atom  proton affinity (eV)
O=[N+]([O-])PCC(O)=[OH+]   O     8.398
O=C(O)C[PH2+][N+](=O)[O-]  P     7.907

O=C(O)PCC(F)F:

ion formed          atom  proton affinity (eV)
O=C(O)[PH2+]CC(F)F  P     8.397
OC(=[OH+])PCC(F)F   O     8.347